**Geometry and vibrations of c1ccc(CS[C@H]2CC[C@H]3CCC[C@@H]32)cc1, C15H20S, computed (gas phase, Å, at the energy minimum)**

36
C15H20S
H -0.76 -1.38 -0.82
H 2.91 1.08 -2.48
S 1.75 0.51 1.65
C -3.22 -0.25 1.94
H -1.73 -1.71 1.45
H -0.31 1.79 3.45
C 1.19 -0.48 -0.95
H -4.03 -0.82 1.50
H -0.01 0.95 0.11
H -0.07 0.53 -2.32
H 0.63 -0.81 -4.24
C 1.80 1.83 -0.76
C 1.10 -0.98 -3.27
H -0.54 -2.41 -2.92
H 2.23 -0.82 -0.92
C 0.53 -0.58 2.42
C 1.89 1.39 -2.24
H 1.04 -3.06 -2.56
H 1.26 2.77 -0.64
H 2.15 -1.20 -3.45
C -1.92 -0.75 1.91
H 0.91 -0.74 3.43
H 1.62 2.19 -2.93
H 2.79 1.98 -0.33
C -2.42 1.72 3.08
C 1.05 0.69 -0.00
C 0.43 -2.16 -2.50
H -4.48 1.38 2.55
C 0.97 0.18 -2.30
H 0.52 -2.48 -0.31
C -3.47 0.99 2.52
C -0.87 -0.03 2.46
C -1.13 1.21 3.04
C 0.27 -1.69 -1.02
H -2.61 2.68 3.53
H 0.54 -1.55 1.92

Frequencies (harmonic, cm-1): 20, 32, 48, 76, 96, 112, 149, 163, 206, 257, 293, 329, 359, 412, 436, 454, 474, 539, 575, 591, 626, 643, 707, 718, 753, 773, 780, 824, 850, 859, 862, 888, 902, 934, 936, 947, 967, 988, 989, 992, 1005, 1018, 1019, 1050, 1068, 1094, 1099, 1130, 1142, 1161, 1171, 1181, 1183, 1198, 1217, 1224, 1237, 1258, 1265, 1271, 1282, 1290, 1302, 1317, 1324, 1327, 1333, 1335, 1360, 1361, 1398, 1409, 1466, 1488, 1489, 1492, 1502, 1511, 1519, 1531, 1632, 1652, 2981, 2995, 3039, 3041, 3042, 3044, 3053, 3057, 3064, 3088, 3096, 3098, 3106, 3114, 3116, 3171, 3178, 3187, 3195, 3206
Zero-point energy: 8.601 eV
Entropy at 298.15 K (vibrations below 60 cm^-1 counted as 60): 511.3 J/(mol K)
Rotational constants (GHz): 0.763, 0.305, 0.268